# Reaction thermochemistry, computed (gas phase, 298.15 K, ±0.7 kcal/mol)

reaction: type, heat of reaction (kcal/mol)
- CC(C)(C)C=Cc1ccccc1 + chlorine (ClCl) = CC(C)(C)C=Cc1ccccc1Cl + hydrogen chloride (Cl): chlorination of the aromatic ring, -29.3
- CC(C)(C)C=Cc1ccccc1 + nitric acid (O[N+](=O)[O-]) = CC(C)(C)C=Cc1ccc([N+](=O)[O-])cc1 + water (O): nitration of the aromatic ring with nitric acid, -31.3
- CC(C)(C)C=Cc1ccccc1 + hydrogen bromide (Br) = CC(C)(C)CC(Br)c1ccccc1: addition of hydrogen bromide to the C=C bond, -13.4
- CC(C)(C)C=Cc1ccccc1 + water (O) = CC(C)(C)CC(O)c1ccccc1: addition of water to the C=C bond, -6.3